**Conformers, calculated (gas phase, atoms numbered as in the SMILES, hydrogens last, from a machine-learned potential, ±0.1 kcal/mol)**

CS(=O)(=O)[C@H]1CCC[C@H](C(=O)O)N1

conformer: shape | relative energy (kcal/mol)
1: C1-S2-C5-C6 72°; C8-C9-C10-O11 -135°; C9-C10-O12-H25 177°; S2 on C5 axial; C10 on C9 equatorial | 0.00
2: C1-S2-C5-C6 71°; C8-C9-C10-O11 21°; C9-C10-O12-H25 -178°; S2 on C5 axial; C10 on C9 equatorial | 0.56
3: C1-S2-C5-C6 -42°; C8-C9-C10-O11 -133°; C9-C10-O12-H25 177°; S2 on C5 axial; C10 on C9 equatorial | 2.34
4: C1-S2-C5-C6 178°; C8-C9-C10-O11 -100°; C9-C10-O12-H25 -176° | 2.77
5: C1-S2-C5-C6 173°; C8-C9-C10-O11 -102°; C9-C10-O12-H25 -176° | 3.34

CS(=O)(=O)[C@H]1CCC[C@@H](C=O)N1

1: C1-S2-C5-C6 -61°; C8-C9-C10-O11 134°; S2 on C5 equatorial; C10 on C9 equatorial | 0.00
2: C1-S2-C5-C6 173°; C8-C9-C10-O11 109°; S2 on C5 equatorial; C10 on C9 equatorial | 0.47
3: C1-S2-C5-C6 -59°; C8-C9-C10-O11 -31°; S2 on C5 equatorial; C10 on C9 equatorial | 0.74
4: C1-S2-C5-C6 76°; C8-C9-C10-O11 -94°; S2 on C5 equatorial; C10 on C9 equatorial | 3.17
5: C1-S2-C5-C6 -171°; C8-C9-C10-O11 141°; S2 on C5 equatorial; C10 on C9 equatorial | 3.42